## Calculated dissociation curves of F[C@@H](Cl)CS and 2-pyridone (O=c1cccc[nH]1), S···O (gas phase, molecules kept rigid in the shapes that they have in contact, zero with the same shapes far apart, ±0.004 eV)

distance (Å): energy (eV)
2.95: -0.169
3.15: -0.357
3.35: -0.398
3.55: -0.376
3.75: -0.331
4.05: -0.259
4.35: -0.198
4.85: -0.127
5.35: -0.083
6.35: -0.040
7.35: -0.021
9.35: -0.009